Bonds broken and formed, computed (isolated molecules, 298.15 K, bond dissociation enthalpies in kJ/mol, machine-learned potential, ±2 kJ/mol):

CCCc1cccc(C(C)C)c1 + Br -> CCCBr + CC(C)c1ccccc1
Broken: C-C in CCCc1cccc(C(C)C)c1 429.1, Br-H in Br 364.7
Formed: C-Br in CCCBr 298.8, C-H in CC(C)c1ccccc1 470.0
ΔH = 793.8 - 768.8 = 25.0 kJ/mol

CCCc1cccc(Cl)c1 + [H][H] -> CCCc1ccccc1 + Cl
Broken: C-Cl in CCCc1cccc(Cl)c1 405.9, H-H in [H][H] 435.4
Formed: C-H in CCCc1ccccc1 470.4, Cl-H in Cl 431.1
ΔH = 841.3 - 901.5 = -60.2 kJ/mol

CCCc1cccc(N)c1 + BrBr -> Br + CC(Br)Cc1cccc(N)c1
Broken: H-C in CCCc1cccc(N)c1 414.1, Br-Br in BrBr 192.5
Formed: H-Br in Br 364.7, C-Br in CC(Br)Cc1cccc(N)c1 301.7
ΔH = 606.6 - 666.4 = -59.8 kJ/mol